One bond to hydrogen stretched or pressed: calculated positions (Å) and forces (kJ/mol/Å, ±0.9); atoms in the order of the SMILES, hydrogens last

molecule	bond	relaxed length (Å)	length (Å)	force on H, away from its neighbour (kJ/mol/Å)	energy above the relaxed shape (kJ/mol)
C=C/C=C(/C(=O)C#CC)C(C)C	C3–H16	1.085	1.410	-453.1	99.3
O=[N+]([O-])O[C@H]1CCCO1	C6–H11	1.085	1.303	-391.4	52.2
CC#C/C(C)=C\S	C1–H8	1.088	1.306	-380.1	50.8

C=C/C=C(/C(=O)C#CC)C(C)C

26
positions, forces
C 0.069 -1.914 -2.989 1.6 -0.3 -6.3
C 0.218 -0.757 -2.329 -9.8 -33.3 14.8
C 0.004 -0.662 -0.898 -97.6 -318.8 160.4
C 0.120 0.439 -0.122 -13.8 -45.3 17.4
C -0.154 0.291 1.331 -0.3 -0.5 2.6
O -0.074 1.225 2.110 0.0 1.2 1.0
C -0.532 -1.025 1.833 0.4 4.8 3.3
C -0.849 -2.084 2.319 -1.4 -3.5 8.8
C -1.227 -3.357 2.921 -0.1 1.4 -0.2
C 0.505 1.806 -0.634 2.6 1.9 -8.6
C 1.823 2.293 -0.030 2.3 -1.1 0.5
C -0.614 2.830 -0.429 -0.3 -1.7 0.9
H 0.231 -1.981 -4.055 0.1 1.8 0.0
H -0.217 -2.819 -2.469 0.0 2.0 2.1
H 0.505 0.128 -2.879 0.0 3.1 4.4
H -0.368 -1.867 -0.267 119.5 387.5 -202.1
H -2.148 -3.247 3.490 0.5 -0.4 -0.5
H -1.379 -4.118 2.159 -0.3 -0.6 -0.1
H -0.447 -3.698 3.599 -0.3 -0.1 -0.1
H 0.660 1.711 -1.709 -0.4 0.8 1.9
H 2.621 1.569 -0.197 -1.5 0.7 0.5
H 2.117 3.233 -0.499 -1.0 0.0 -0.1
H 1.721 2.459 1.039 0.4 -0.3 -0.5
H -0.342 3.772 -0.905 1.2 0.6 -0.6
H -1.546 2.482 -0.873 -0.8 0.0 -0.4
H -0.779 3.013 0.629 -0.8 0.4 0.7

O=[N+]([O-])O[C@H]1CCCO1

16
positions, forces
O 2.653 1.532 0.216 2.3 3.6 -2.8
N 2.389 0.633 0.969 -4.3 -2.1 -0.7
O 2.866 0.361 2.034 2.0 -0.4 2.8
O 1.390 -0.281 0.576 -0.1 2.2 1.5
C 0.619 0.164 -0.569 16.3 -14.4 5.1
C -0.288 -1.006 -0.889 151.6 -299.8 32.4
C -1.413 -0.791 0.123 4.3 -13.9 2.9
C -1.486 0.731 0.201 -2.3 0.5 -2.7
O -0.201 1.223 -0.230 0.2 -2.3 -2.1
H 1.306 0.479 -1.346 -0.3 -0.2 -1.8
H 0.317 -2.155 -0.781 -179.7 345.9 -35.3
H -0.649 -0.884 -1.910 7.8 -16.7 0.6
H -1.133 -1.213 1.086 -0.6 1.0 0.2
H -2.356 -1.230 -0.189 1.0 -1.0 -1.0
H -2.233 1.141 -0.478 1.5 -0.6 1.7
H -1.679 1.100 1.206 0.5 -1.6 -0.8

CC#C/C(C)=C\S

15
positions, forces
C -2.266 -1.349 -1.348 -23.3 -300.0 112.8
C -1.134 -0.703 -0.694 -10.9 -19.1 -0.8
C -0.191 -0.169 -0.152 -2.1 -1.6 -1.3
C 0.928 0.449 0.478 3.9 -1.5 -1.0
C 2.281 -0.165 0.241 -1.1 -0.1 0.5
C 0.777 1.539 1.253 -0.8 3.5 1.6
S -0.709 2.373 1.625 0.6 0.4 0.4
H -2.407 -2.575 -0.922 39.4 356.6 -125.5
H -3.189 -0.810 -1.141 -3.1 -17.6 7.9
H -2.123 -1.376 -2.427 -0.7 -19.5 6.6
H 2.297 -1.200 0.583 0.1 1.2 -0.4
H 3.053 0.389 0.771 -0.9 -0.4 -0.2
H 2.520 -0.167 -0.822 0.0 -0.2 0.1
H 1.642 1.992 1.719 -0.5 -1.2 -0.4
H -1.501 1.567 0.904 -0.5 -0.3 -0.1